Calculated conformers (isolated molecules, atoms numbered as in the SMILES, hydrogens last, ±0.4 kJ/mol)

CSNC(=O)NB(O)O:

conformer	shape	energy above the lowest (kJ/mol)
1	C1-S2-N3-C4 -83°; S2-N3-C4-O5 173°; N3-C4-N6-B7 179°; C4-N6-B7-O8 -180°; N6-B7-O8-H15 -180°; hydrogen bond O9-H···O5 1.87 Å	0.0
2	C1-S2-N3-C4 -74°; S2-N3-C4-O5 1°; N3-C4-N6-B7 -179°; C4-N6-B7-O8 1°; N6-B7-O8-H15 -1°; hydrogen bond O8-H···O5 1.86 Å	14.1
3	C1-S2-N3-C4 -76°; S2-N3-C4-O5 4°; N3-C4-N6-B7 0°; C4-N6-B7-O8 179°; N6-B7-O8-H15 -2°; hydrogen bond N3-H···O9 1.96 Å	33.1
4	C1-S2-N3-C4 74°; S2-N3-C4-O5 -2°; N3-C4-N6-B7 1°; C4-N6-B7-O8 1°; N6-B7-O8-H15 -180°; hydrogen bond N3-H···O8 1.98 Å	40.2

O=C(OCC(F)(F)F)c1cccc(C(F)(F)F)c1:

conformer	shape	energy above the lowest (kJ/mol)
1	O1-C2-O3-C4 0°; C2-O3-C4-C5 180°; O3-C4-C5-F6 61°; O1-C2-C9-C10 -1°; C12-C13-C14-F15 -95°	0.0
2	O1-C2-O3-C4 0°; C2-O3-C4-C5 -180°; O3-C4-C5-F6 61°; O1-C2-C9-C10 -180°; C12-C13-C14-F15 -23°	0.1
3	O1-C2-O3-C4 -3°; C2-O3-C4-C5 -102°; O3-C4-C5-F6 -62°; O1-C2-C9-C10 0°; C12-C13-C14-F15 -147°	1.1
4	O1-C2-O3-C4 -2°; C2-O3-C4-C5 -104°; O3-C4-C5-F6 -60°; O1-C2-C9-C10 2°; C12-C13-C14-F15 151°	1.1
5	O1-C2-O3-C4 -4°; C2-O3-C4-C5 -104°; O3-C4-C5-F6 179°; O1-C2-C9-C10 177°; C12-C13-C14-F15 161°	1.4

C#C[C@H](C)CCC(N)=O:

conformer	shape	energy above the lowest (kJ/mol)
1	C2-C3-C5-C6 -59°; C3-C5-C6-C7 -66°; C5-C6-C7-N8 155°; C6-C7-N8-H19 -13°	0.0
2	C2-C3-C5-C6 -60°; C3-C5-C6-C7 -173°; C5-C6-C7-N8 -144°; C6-C7-N8-H19 -179°	4.5
3	C2-C3-C5-C6 -60°; C3-C5-C6-C7 -179°; C5-C6-C7-N8 -178°; C6-C7-N8-H19 174°	4.8
4	C2-C3-C5-C6 64°; C3-C5-C6-C7 83°; C5-C6-C7-N8 -148°; C6-C7-N8-H19 -3°	5.6
5	C2-C3-C5-C6 61°; C3-C5-C6-C7 -177°; C5-C6-C7-N8 176°; C6-C7-N8-H19 -174°	7.8

C=C[C@H](N=C=O)c1ccncc1:

conformer	shape	energy above the lowest (kJ/mol)
1	C1-C2-C3-N4 4°; C2-C3-N4-C5 -98°; C2-C3-C7-C8 54°	0.0
2	C1-C2-C3-N4 4°; C2-C3-N4-C5 -124°; C2-C3-C7-C8 -121°	0.1
3	C1-C2-C3-N4 123°; C2-C3-N4-C5 -31°; C2-C3-C7-C8 -84°	1.7
4	C1-C2-C3-N4 -120°; C2-C3-N4-C5 -107°; C2-C3-C7-C8 -110°	4.5